Bonds broken and formed (calculated, isolated molecules, 298.15 K, bond dissociation enthalpies in kcal/mol, machine-learned potential, ±0.6 kcal/mol)

CC(=O)Nc1ccc(C2CC2)cc1 + hydrogen bromide, Br → Brc1ccc(C2CC2)cc1 + acetamide, CC(N)=O; broken C-N in CC(=O)Nc1ccc(C2CC2)cc1 109.8, Br-H in hydrogen bromide, Br 87.2; formed C-Br in Brc1ccc(C2CC2)cc1 82.6, N-H in acetamide, CC(N)=O 111.6; ΔH 197.0 - 194.2 = 2.8 kcal/mol